## Calculated bond lengths and angles (gas phase, atoms numbered as in the SMILES, hydrogens last)

### N#CN(N)c1ccccc1O

bond: length (Å)
N1#C2: 1.162
C2-N3: 1.343
N3-N4: 1.426
N3-C5: 1.430
C5:C6: 1.391
C6:C7: 1.389
C7:C8: 1.390
C8:C9: 1.388
C9:C10: 1.390
C10-O11: 1.355
C10:C5: 1.401
N4-H12: 1.016
N4-H13: 1.012
C6-H14: 1.082
C7-H15: 1.079
C8-H16: 1.080
C9-H17: 1.080
O11-H18: 0.970

angle: value (degrees)
N1-C2-N3: 177.0
C2-N3-N4: 115.3
C2-N3-C5: 118.7
N4-N3-C5: 116.0
N3-C5-C6: 120.2
N3-C5-C10: 119.5
C6-C5-C10: 120.2
C5-C6-C7: 120.3
C6-C7-C8: 119.6
C7-C8-C9: 120.2
C8-C9-C10: 120.7
C9-C10-O11: 118.3
C9-C10-C5: 118.9
O11-C10-C5: 122.8

### NNc1cc(C(=O)OCC(F)F)no1

bond: length (Å)
N1-N2: 1.408
N2-C3: 1.366
C3:C4: 1.362
C4:C5: 1.416
C5-C6: 1.482
C6=O7: 1.202
C6-O8: 1.342
O8-C9: 1.425
C9-C10: 1.508
C10-F11: 1.356
C10-F12: 1.354
C5:N13: 1.311
N13:O14: 1.400
O14:C3: 1.342
N1-H15: 1.015
N1-H16: 1.011
N2-H17: 1.006
C4-H18: 1.073
C9-H19: 1.087
C9-H20: 1.086
C10-H21: 1.088

angle: value (degrees)
N1-N2-C3: 117.7
N2-C3-C4: 133.1
N2-C3-O14: 116.0
C4-C3-O14: 110.8
C3-C4-C5: 102.3
C4-C5-C6: 124.7
C4-C5-N13: 113.5
C6-C5-N13: 121.7
C5-C6-O7: 122.5
C5-C6-O8: 112.0
O7-C6-O8: 125.5
C6-O8-C9: 116.4
O8-C9-C10: 108.2
C9-C10-F11: 108.3

### C#CCc1cc(P(C)C)[nH]n1

bond: length (Å)
C1#C2: 1.205
C2-C3: 1.461
C3-C4: 1.501
C4:C5: 1.405
C5:C6: 1.386
C6-P7: 1.813
P7-C8: 1.836
P7-C9: 1.836
C6:N10: 1.356
N10:N11: 1.339
N11:C4: 1.333
C1-H12: 1.062
C3-H13: 1.092
C3-H14: 1.090
C5-H15: 1.076
C8-H16: 1.090
C8-H17: 1.088
C8-H18: 1.090
C9-H19: 1.090
C9-H20: 1.088
C9-H21: 1.090
N10-H22: 1.004

angle: value (degrees)
C1-C2-C3: 179.3
C2-C3-C4: 112.8
C3-C4-C5: 129.0
C3-C4-N11: 119.5
C5-C4-N11: 111.5
C4-C5-C6: 105.2
C5-C6-P7: 134.6
C5-C6-N10: 105.1
P7-C6-N10: 120.3
C6-P7-C8: 99.7
C6-P7-C9: 99.5
C8-P7-C9: 99.4
C6-N10-N11: 114.0
N10-N11-C4: 104.2

### CO[C@H]1CCCc2ccccc21

bond: length (Å)
C1-O2: 1.409
O2-C3: 1.426
C3-C4: 1.516
C4-C5: 1.523
C5-C6: 1.523
C6-C7: 1.511
C7:C8: 1.396
C8:C9: 1.387
C9:C10: 1.391
C10:C11: 1.387
C11:C12: 1.397
C12-C3: 1.513
C12:C7: 1.399
C1-H13: 1.096
C1-H14: 1.092
C1-H15: 1.086
C3-H16: 1.097
C4-H17: 1.089
C4-H18: 1.093
C5-H19: 1.090
C5-H20: 1.090
C6-H21: 1.091
C6-H22: 1.094
C8-H23: 1.083
C9-H24: 1.081
C10-H25: 1.081
C11-H26: 1.083

angle: value (degrees)
C1-O2-C3: 114.3
O2-C3-C4: 105.6
O2-C3-C12: 112.1
C4-C3-C12: 111.3
C3-C4-C5: 109.5
C4-C5-C6: 110.4
C5-C6-C7: 113.9
C6-C7-C8: 119.1
C6-C7-C12: 121.9
C8-C7-C12: 118.8
C7-C8-C9: 121.4
C8-C9-C10: 119.7
C9-C10-C11: 119.3
C10-C11-C12: 121.3

### O=C=C(CC(F)F)c1ccc(Cl)cc1

bond: length (Å)
O1=C2: 1.160
C2=C3: 1.323
C3-C4: 1.507
C4-C5: 1.511
C5-F6: 1.359
C5-F7: 1.358
C3-C8: 1.471
C8:C9: 1.402
C9:C10: 1.384
C10:C11: 1.391
C11-Cl12: 1.729
C11:C13: 1.385
C13:C14: 1.391
C14:C8: 1.397
C4-H15: 1.089
C4-H16: 1.090
C5-H17: 1.089
C9-H18: 1.083
C10-H19: 1.080
C13-H20: 1.080
C14-H21: 1.081

angle: value (degrees)
O1-C2-C3: 179.2
C2-C3-C4: 117.4
C2-C3-C8: 119.6
C4-C3-C8: 122.9
C3-C4-C5: 112.0
C4-C5-F6: 109.4
C4-C5-F7: 109.6
F6-C5-F7: 107.2
C3-C8-C9: 121.4
C3-C8-C14: 120.6
C9-C8-C14: 118.0
C8-C9-C10: 121.3
C9-C10-C11: 119.5
C10-C11-Cl12: 119.7

### O=C(O)c1ncoc1F

bond: length (Å)
O1=C2: 1.198
C2-O3: 1.342
C2-C4: 1.473
C4:N5: 1.396
N5:C6: 1.284
C6:O7: 1.363
O7:C8: 1.343
C8-F9: 1.293
C8:C4: 1.351
O3-H10: 0.967
C6-H11: 1.074

angle: value (degrees)
O1-C2-O3: 122.8
O1-C2-C4: 123.6
O3-C2-C4: 113.6
C2-C4-N5: 122.5
C2-C4-C8: 130.3
N5-C4-C8: 107.2
C4-N5-C6: 104.9
N5-C6-O7: 114.3
C6-O7-C8: 103.6
O7-C8-F9: 115.9
O7-C8-C4: 110.0
F9-C8-C4: 134.1